**Bonds broken and formed, computed (gas phase, 298.15 K, bond dissociation enthalpies in kcal/mol, ±0.5 kcal/mol)**

O=[N+]([O-])C1CC(CO)CO1 + ClCl (chlorine) → O=[N+]([O-])C1CC(CO)C(Cl)O1 + Cl (hydrogen chloride)
Broken: C-H in O=[N+]([O-])C1CC(CO)CO1 97.0, Cl-Cl in ClCl (chlorine) 57.8
Formed: C-Cl in O=[N+]([O-])C1CC(CO)C(Cl)O1 83.5, H-Cl in Cl (hydrogen chloride) 103.0
ΔH = 154.8 - 186.5 = -31.7 kcal/mol